Distorted molecules, calculated positions (bohr) and forces (hartree/bohr, ±0.00018). Atoms in the order of the SMILES, hydrogens last

CC/C=C/C=C/Br:

Energy above the relaxed shape: 0.0188 hartree

atom x y z Fx Fy Fz
C1 -3.466 3.331 1.728 0.0029 0.0040 0.0001
C2 -1.266 3.110 -0.126 0.0327 0.0515 0.0020
C3 0.456 0.967 0.519 0.0012 0.0048 0.0007
C4 0.899 -1.023 -0.983 0.0001 -0.0002 0.0000
C5 2.561 -3.093 -0.286 -0.0006 0.0004 -0.0001
C6 2.972 -5.062 -1.808 0.0001 -0.0002 0.0002
Br7 5.119 -7.751 -0.925 -0.0001 0.0002 0.0000
H8 -2.781 3.561 3.657 -0.0001 0.0000 -0.0002
H9 -4.651 4.950 1.277 -0.0001 0.0000 0.0001
H10 -4.635 1.639 1.672 0.0004 -0.0009 -0.0007
H11 -1.979 2.860 -2.044 0.0020 0.0035 0.0000
H12 0.022 5.228 -0.106 -0.0381 -0.0631 -0.0011
H13 1.375 1.039 2.354 -0.0004 -0.0001 -0.0001
H14 -0.011 -1.125 -2.816 0.0000 0.0001 -0.0007
H15 3.486 -3.007 1.537 0.0000 0.0000 0.0001
H16 2.117 -5.274 -3.647 0.0000 0.0000 -0.0001

C/C=C/C(=O)CSC:

Energy above the relaxed shape: 0.2950 hartree

atom x y z Fx Fy Fz
C1 0.817 -3.303 5.185 0.0997 0.3253 0.0277
C2 -0.239 -1.382 3.605 -0.1562 -0.0961 0.0205
C3 0.497 -0.128 1.725 0.1287 0.0890 -0.0250
C4 -0.956 1.732 0.438 -0.0674 -0.0201 -0.1334
O5 -3.212 1.253 -0.250 0.0501 0.0263 0.0369
C6 0.699 3.596 -1.714 -0.1695 -0.1265 -0.1226
S7 2.519 1.409 -4.175 -0.0455 0.0014 0.0143
C8 -0.268 -0.136 -5.830 -0.0865 0.1399 0.1406
H9 2.683 -2.834 5.297 0.0592 -0.0104 0.0070
H10 0.071 -2.957 6.911 -0.0187 0.0206 0.0660
H11 0.359 -4.809 5.049 -0.0924 -0.3409 -0.0621
H12 -2.567 -1.835 3.467 0.0539 0.0278 0.0084
H13 2.707 0.361 1.608 -0.0447 -0.0182 -0.0021
H14 1.824 4.039 -0.516 0.1553 0.0905 0.1256
H15 -0.835 4.653 -2.698 0.0255 0.0021 0.0127
H16 -1.495 1.757 -6.815 0.0297 -0.0422 0.0374
H17 -1.854 -0.974 -4.444 0.0453 0.0149 -0.0292
H18 -0.247 -0.899 -7.438 0.0336 -0.0834 -0.1225

CP(C)CSCc1cccs1:

Energy above the relaxed shape: 0.0719 hartree

atom x y z Fx Fy Fz
C1 -1.293 -4.330 4.464 -0.0058 -0.0251 0.0016
P2 -1.877 -2.249 1.930 0.0098 0.0514 -0.0269
C3 -4.025 0.092 3.314 -0.0170 -0.0115 0.0485
C4 1.060 -0.034 2.149 -0.0117 -0.0462 0.0508
S5 3.775 -1.640 1.048 0.0100 -0.0069 -0.0110
C6 2.912 -1.862 -2.342 0.1575 0.1123 0.0267
C7 2.393 0.755 -3.348 -0.0274 -0.0313 -0.0103
C8 -0.047 1.280 -4.279 0.0921 0.0815 -0.0009
C9 -0.003 3.892 -5.210 0.0201 0.0141 0.0172
C10 2.365 5.152 -4.820 -0.0653 -0.1311 0.0240
S11 4.675 3.190 -3.523 -0.0455 -0.0142 -0.0054
H12 0.343 -5.447 3.934 0.0005 -0.0056 0.0008
H13 -2.953 -5.559 4.688 0.0065 0.0001 -0.0030
H14 -0.947 -3.494 6.238 0.0057 0.0151 0.0224
H15 -4.531 1.641 2.155 0.0075 0.0177 -0.0181
H16 -5.907 -0.734 3.668 0.0068 -0.0059 0.0001
H17 -3.442 0.846 5.259 -0.0011 -0.0096 -0.0275
H18 1.424 0.183 4.269 -0.0057 0.0019 -0.0264
H19 0.884 1.756 1.311 -0.0093 0.0230 -0.0130
H20 4.674 -2.718 -3.119 -0.0120 0.0082 0.0005
H21 1.627 -3.057 -2.473 -0.1264 -0.0999 -0.0184
H22 -1.545 0.069 -4.348 -0.0344 -0.0315 0.0008
H23 -1.706 4.920 -5.890 0.0183 -0.0097 0.0024
H24 2.816 6.794 -5.464 0.0267 0.1030 -0.0348